**Reaction energies, computed (gas phase, 298.15 K, ±1.3 to 3 kJ/mol)**

{"reaction": "C#CC(O)CC(=O)O -> C#CC(=O)CC(=O)O + hydrogen, [H][H]", "reaction_enthalpy_kj_per_mol": 82, "delta_g_kj_per_mol": 43}
{"reaction": "C#CC(O)CC(=O)O + methane, C -> hydroxymethylacetylene, C#CCO + propionic acid, CCC(=O)O", "reaction_enthalpy_kj_per_mol": 28, "delta_g_kj_per_mol": 15}
{"reaction": "C#CC(O)CC(=O)O + methane, C -> C#CC(O)CC + formic acid, O=CO", "reaction_enthalpy_kj_per_mol": 41, "delta_g_kj_per_mol": 31}
{"reaction": "C#CC(O)CC(=O)O + chlorine, ClCl -> C#CC(O)(Cl)CC(=O)O + hydrogen chloride, Cl", "reaction_enthalpy_kj_per_mol": -127, "delta_g_kj_per_mol": -123}
{"reaction": "C=CF + hydrogen chloride, Cl -> CC(F)Cl", "reaction_enthalpy_kj_per_mol": -76, "delta_g_kj_per_mol": -32}
{"reaction": "C=CF + bromine, BrBr -> FC(Br)CBr", "reaction_enthalpy_kj_per_mol": -111, "delta_g_kj_per_mol": -66}
{"reaction": "C=CF + hydrogen, [H][H] -> CCF", "reaction_enthalpy_kj_per_mol": -129, "delta_g_kj_per_mol": -94}
{"reaction": "C=CF + hydrogen bromide, Br -> CC(F)Br", "reaction_enthalpy_kj_per_mol": -79, "delta_g_kj_per_mol": -35}
{"reaction": "FCc1csnn1 + methane, C -> fluoromethane, CF + Cc1csnn1", "reaction_enthalpy_kj_per_mol": 11, "delta_g_kj_per_mol": 5}
{"reaction": "FCc1csnn1 + nitric acid, O[N+](=O)[O-] -> O=[N+]([O-])c1snnc1CF + water, O", "reaction_enthalpy_kj_per_mol": -73, "delta_g_kj_per_mol": -67}
{"reaction": "FCc1csnn1 + chlorine, ClCl -> FC(Cl)c1csnn1 + hydrogen chloride, Cl", "reaction_enthalpy_kj_per_mol": -119, "delta_g_kj_per_mol": -116}
{"reaction": "FCc1csnn1 + chlorine, ClCl -> FCc1nnsc1Cl + hydrogen chloride, Cl", "reaction_enthalpy_kj_per_mol": -94, "delta_g_kj_per_mol": -92}